Calculated reaction energies (gas phase, 298.15 K, ±3 kJ/mol)

| reaction | ΔH (kJ/mol) | ΔG (kJ/mol) |
| --- | --- | --- |
| CCCC(=O)C=CCCO + O → CCCC(O)(O)C=CCCO | -9.9 | 33.9 |
| CCNC(=O)COC + ClCl → COCC(=O)NC(C)Cl + Cl | -132.9 | -129.6 |
| CC(=O)Oc1ccc(C(C)C)cn1 + ClCl → CC(=O)Oc1ccc(C(C)CCl)cn1 + Cl | -118.5 | -116.0 |
| COc1c[nH]c2cc(NC(C)=O)ccc12 + ClCl → CC(=O)Nc1ccc2c(OCCl)c[nH]c2c1 + Cl | -119.8 | -116.7 |
| OCCCCCC(F)F + C → CCCCCC(F)F + CO | 23.1 | 14.5 |
| CN(CF)C(=O)Cc1ccccc1 + O → CNCF + O=C(O)Cc1ccccc1 | 14.2 | 8.8 |